Computed bonds broken and formed (isolated molecules, 298.15 K, bond dissociation enthalpies in kJ/mol, ±2 kJ/mol):

[N-]=[N+]=NCC=O + CCl → CC(=O)CN=[N+]=[N-] + Cl
Broken: C-H in [N-]=[N+]=NCC=O 372.6, C-Cl in CCl 349.7
Formed: C-C in CC(=O)CN=[N+]=[N-] 355.1, H-Cl in Cl 431.1
ΔH = 722.3 - 786.2 = -63.9 kJ/mol

[N-]=[N+]=NCCCO + ClCl → [N-]=[N+]=NCC(Cl)CO + Cl
Broken: C-H in [N-]=[N+]=NCCCO 422.2, Cl-Cl in ClCl 242.0
Formed: C-Cl in [N-]=[N+]=NCC(Cl)CO 360.6, H-Cl in Cl 431.1
ΔH = 664.2 - 791.7 = -127.5 kJ/mol